Effects of one substituent (calculated, gas phase, 298.15 K, ±3 kJ/mol)

**Bond dissociation enthalpy**

| substituent | molecule | product | bond dissociation enthalpy (kJ/mol) |
| --- | --- | --- | --- |
| tert-butyl | CC(C)(C)c1cc(Cc2ccccc2)[nH]n1 | CC(C)(C)c1[c]c(Cc2ccccc2)[nH]n1 + [H] | 501 |
| isopropyl | CC(C)c1cc(Cc2ccccc2)[nH]n1 | CC(C)c1[c]c(Cc2ccccc2)[nH]n1 + [H] | 501 |
| ethyl | CCc1cc(Cc2ccccc2)[nH]n1 | CCc1[c]c(Cc2ccccc2)[nH]n1 + [H] | 502 |
| cyclopropyl | c1ccc(Cc2cc(C3CC3)n[nH]2)cc1 | [c]1c(C2CC2)n[nH]c1Cc1ccccc1 + [H] | 502 |
| H | c1ccc(Cc2ccn[nH]2)cc1 | [c]1cn[nH]c1Cc1ccccc1 + [H] | 504 |
| allyl | C=CCc1cc(Cc2ccccc2)[nH]n1 | C=CCc1[c]c(Cc2ccccc2)[nH]n1 + [H] | 504 |
| amino | Nc1cc(Cc2ccccc2)[nH]n1 | Nc1[c]c(Cc2ccccc2)[nH]n1 + [H] | 504 |
| ethynyl | C#Cc1cc(Cc2ccccc2)[nH]n1 | C#Cc1[c]c(Cc2ccccc2)[nH]n1 + [H] | 507 |
| cyanomethyl | N#CCc1cc(Cc2ccccc2)[nH]n1 | N#CCc1[c]c(Cc2ccccc2)[nH]n1 + [H] | 507 |
| hydroxy | Oc1cc(Cc2ccccc2)[nH]n1 | Oc1[c]c(Cc2ccccc2)[nH]n1 + [H] | 509 |
| trifluoromethyl | FC(F)(F)c1cc(Cc2ccccc2)[nH]n1 | FC(F)(F)c1[c]c(Cc2ccccc2)[nH]n1 + [H] | 509 |
| methylsulfonyl | CS(=O)(=O)c1cc(Cc2ccccc2)[nH]n1 | CS(=O)(=O)c1[c]c(Cc2ccccc2)[nH]n1 + [H] | 513 |

| substituent | molecule | product | bond dissociation enthalpy (kJ/mol) |
| --- | --- | --- | --- |
| 4-aminophenyl | Nc1ccc(-c2ccc(-c3ccco3)cc2)cc1 | Nc1ccc(-c2c[c]c(-c3ccco3)cc2)cc1 + [H] | 471 |
| amino | 2-(4-aminophenyl)furan, Nc1ccc(-c2ccco2)cc1 | Nc1c[c]c(-c2ccco2)cc1 + [H] | 471 |
| methoxy | 2-(4-methoxyphenyl)furan, COc1ccc(-c2ccco2)cc1 | COc1c[c]c(-c2ccco2)cc1 + [H] | 471 |
| methyl | 2-(4-methylphenyl)furan, Cc1ccc(-c2ccco2)cc1 | Cc1c[c]c(-c2ccco2)cc1 + [H] | 475 |
| isopropenyl | C=C(C)c1ccc(-c2ccco2)cc1 | C=C(C)c1c[c]c(-c2ccco2)cc1 + [H] | 476 |
| trifluoromethyl | 2-(4-(trifluoromethyl)phenyl)furan, FC(F)(F)c1ccc(-c2ccco2)cc1 | FC(F)(F)c1c[c]c(-c2ccco2)cc1 + [H] | 479 |

**Proton affinity**

| substituent | molecule | product | proton affinity (kJ/mol) |
| --- | --- | --- | --- |
| nitro | O=[N+]([O-])c1c[nH]c(C2CC2)n1 | O=[N+]([O-])c1c[nH]c(C2CC2)[nH+]1 | 908 |
| trifluoromethyl | FC(F)(F)c1c[nH]c(C2CC2)n1 | FC(F)(F)c1c[nH]c(C2CC2)[nH+]1 | 924 |
| chloro | Clc1c[nH]c(C2CC2)n1 | Clc1c[nH]c(C2CC2)[nH+]1 | 943 |
| bromo | Brc1c[nH]c(C2CC2)n1 | Brc1c[nH]c(C2CC2)[nH+]1 | 947 |
| formyl | O=Cc1c[nH]c(C2CC2)n1 | O=Cc1c[nH]c(C2CC2)[nH+]1 | 948 |
| carboxy | O=C(O)c1c[nH]c(C2CC2)n1 | O=C(O)c1c[nH]c(C2CC2)[nH+]1 | 950 |
| carbamoyl | NC(=O)c1c[nH]c(C2CC2)n1 | NC(=O)c1c[nH]c(C2CC2)[nH+]1 | 953 |
| acetyl | CC(=O)c1c[nH]c(C2CC2)n1 | CC(=O)c1c[nH]c(C2CC2)[nH+]1 | 962 |
| mercapto | Sc1c[nH]c(C2CC2)n1 | Sc1c[nH]c(C2CC2)[nH+]1 | 964 |
| acetoxy | CC(=O)Oc1c[nH]c(C2CC2)n1 | CC(=O)Oc1c[nH]c(C2CC2)[nH+]1 | 964 |
| methoxy | COc1c[nH]c(C2CC2)n1 | COc1c[nH]c(C2CC2)[nH+]1 | 978 |
| acetamido | CC(=O)Nc1c[nH]c(C2CC2)n1 | CC(=O)Nc1c[nH]c(C2CC2)[nH+]1 | 980 |
| phenyl | c1ccc(-c2c[nH]c(C3CC3)n2)cc1 | c1ccc(-c2c[nH]c(C3CC3)[nH+]2)cc1 | 981 |
| hydroxymethyl | OCc1c[nH]c(C2CC2)n1 | OCc1c[nH]c(C2CC2)[nH+]1 | 981 |
| methyl | Cc1c[nH]c(C2CC2)n1 | Cc1c[nH]c(C2CC2)[nH+]1 | 984 |
| cyclopropyl | c1[nH]c(C2CC2)nc1C1CC1 | c1[nH]c(C2CC2)[nH+]c1C1CC1 | 984 |
| dimethylamino | CN(C)c1c[nH]c(C2CC2)n1 | CN(C)c1c[nH]c(C2CC2)[nH+]1 | 985 |
| ethyl | CCc1c[nH]c(C2CC2)n1 | CCc1c[nH]c(C2CC2)[nH+]1 | 987 |
| benzyl | c1ccc(Cc2c[nH]c(C3CC3)n2)cc1 | c1ccc(Cc2c[nH]c(C3CC3)[nH+]2)cc1 | 995 |
| aminomethyl | NCc1c[nH]c(C2CC2)n1 | NCc1c[nH]c(C2CC2)[nH+]1 | 999 |